## Heats of reaction, computed (isolated molecules, 298.15 K, ±3 kJ/mol)

reaction	reaction enthalpy (kJ/mol)
CC(C)(C)C(N)C(=O)NCF + methane, C ⇌ isobutane, CC(C)C + CC(N)C(=O)NCF	12.6
CC(C)(C)C(N)C(=O)NCF + chlorine, ClCl ⇌ CC(C)(C)C(N)C(=O)NC(F)Cl + hydrogen chloride, Cl	-124.7
CC(C)(C)C(N)C(=O)NCF + water, O ⇌ CC(C)(C)C(N)C(=O)O + NCF	11.5
CC(C)(C)C(N)C(=O)NCF + methane, C ⇌ CC(=O)NCF + CC(C)(C)CN	23.0
CC(=O)OC=CCC(F)(F)F + 1,3-butadiene, C=CC=C ⇌ CC(=O)OC1CC=CCC1CC(F)(F)F	-173.3
CC(=O)OC=CCC(F)(F)F + water, O ⇌ acetic acid, CC(=O)O + OC=CCC(F)(F)F	2.0
CC(=O)OC=CCC(F)(F)F + chlorine, ClCl ⇌ O=C(CCl)OC=CCC(F)(F)F + hydrogen chloride, Cl	-92.4
CC(=O)OC=CCC(F)(F)F + hydrogen bromide, Br ⇌ CC(=O)OCC(Br)CC(F)(F)F	-59.5
CSC(N)C(=O)NCOC(C)=O + water, O ⇌ CC(=O)OCN + CSC(N)C(=O)O	30.1
CSC(N)C(=O)NCOC(C)=O + water, O ⇌ acetic acid, CC(=O)O + CSC(N)C(=O)NCO	13.0
CSC(N)C(=O)NCOC(C)=O + hydrogen peroxide, OO ⇌ CC(=O)OCNC(=O)C(N)S(C)=O + water, O	-217.9
CSC(N)C(=O)NCOC(C)=O + methane, C ⇌ ethane, CC + CSC(N)C(=O)NCOC=O	51.7
NC(O)Cc1ccc([N+](=O)[O-])cc1 + methane, C ⇌ CC(N)O + Cc1ccc([N+](=O)[O-])cc1	12.8
NC(O)Cc1ccc([N+](=O)[O-])cc1 ⇌ NC(=O)Cc1ccc([N+](=O)[O-])cc1 + hydrogen, [H][H]	10.7
NC(O)Cc1ccc([N+](=O)[O-])cc1 + methane, C ⇌ CCc1ccc([N+](=O)[O-])cc1 + NCO	32.1
NC(O)Cc1ccc([N+](=O)[O-])cc1 + 3 hydrogen, [H][H] ⇌ Nc1ccc(CC(N)O)cc1 + 2 water, O	-458.5
CS(=O)(=O)c1cc(Cl)on1 + nitric acid, O[N+](=O)[O-] ⇌ CS(=O)(=O)c1noc(Cl)c1[N+](=O)[O-] + water, O	-68.6
CS(=O)(=O)c1cc(Cl)on1 + chlorine, ClCl ⇌ O=S(=O)(CCl)c1cc(Cl)on1 + hydrogen chloride, Cl	-90.9
CS(=O)(=O)c1cc(Cl)on1 + chlorine, ClCl ⇌ CS(=O)(=O)c1noc(Cl)c1Cl + hydrogen chloride, Cl	-92.1
Cc1ccc(CN(C=O)CF)cc1 + water, O ⇌ Cc1ccc(CNCF)cc1 + formic acid, O=CO	23.6
Cc1ccc(CN(C=O)CF)cc1 + chlorine, ClCl ⇌ Cc1ccc(CN(C=O)CF)c(Cl)c1 + hydrogen chloride, Cl	-123.1
Cc1ccc(CN(C=O)CF)cc1 + hydrogen peroxide, OO ⇌ Cc1ccc(CN(CF)C(=O)O)cc1 + water, O	-337.4
Cc1ccc(CN(C=O)CF)cc1 + methane, C ⇌ CN(C=O)CF + Cc1ccc(C)cc1	18.9
C#CN1CCN(Br)CC1 + chlorine, ClCl ⇌ C#CN1CCN(Br)CC1Cl + hydrogen chloride, Cl	-114.1
C#CN1CCN(Br)CC1 + hydrogen, [H][H] ⇌ C=CN1CCN(Br)CC1	-196.9
C#CN1CCN(Br)CC1 + chlorine, ClCl ⇌ C#CN1CCN(Br)C(Cl)C1 + hydrogen chloride, Cl	-114.3
CC(=O)NCOC(=O)CS(C)(=O)=O + methane, C ⇌ ethane, CC + CS(=O)(=O)CC(=O)OCNC=O	51.7
CC(=O)NCOC(=O)CS(C)(=O)=O + chlorine, ClCl ⇌ CC(=O)NCOC(=O)CS(=O)(=O)CCl + hydrogen chloride, Cl	-98.4
CC(=O)NCOC(=O)CS(C)(=O)=O + chlorine, ClCl ⇌ CC(=O)NC(Cl)OC(=O)CS(C)(=O)=O + hydrogen chloride, Cl	-105.7
CC(=O)NCOC(=O)CS(C)(=O)=O + water, O ⇌ CC(=O)NCO + CS(=O)(=O)CC(=O)O	25.4